Computed geometry (gas phase, Å, at the energy minimum)

25
C8H15FO
C -0.4346 0.2691 -0.4090
H -1.2771 -0.0266 -3.0304
H 1.4088 1.9150 0.7989
H -0.3660 -1.9992 1.1698
H 0.9702 -1.5314 2.2248
H -0.4909 1.3507 -0.5747
C 0.5473 -1.4055 1.2275
H -0.0529 0.6137 3.0302
H -2.5655 0.4160 0.2241
H 2.0675 0.7480 1.9490
H 0.3156 -0.3635 -3.7394
H 2.2828 0.4935 0.2224
C -0.6098 0.6226 2.0929
H -0.9136 1.6517 1.8932
C -0.2047 0.1214 -2.9151
C 0.2920 -0.3816 -1.5815
C 0.2705 0.0739 0.9666
H 0.1397 -1.4609 -1.5559
C 1.5849 0.8531 0.9765
O -2.2571 -1.2477 -0.8434
H -1.5076 0.0223 2.2412
H 1.3626 -0.1918 -1.5203
C -1.8630 -0.2222 -0.3375
F 0.0403 1.4907 -3.0207
H 1.2606 -1.8113 0.5108

Structure: CC(C)(C)[C@H](C=O)CCF